## Conformers, computed (isolated molecules, atoms numbered as in the SMILES, hydrogens last, machine-learned potential, ±0.1 kcal/mol)

### CC(=O)N[C@@]1(/C=N/c2cnon2)[C@H](NCO)CCCN1C(C)=O

conformer: shape | energy above the lowest (kcal/mol)
1: C1-C2-N4-C5 -173°; C2-N4-C5-C6 165°; N4-C5-C6-N7 32°; C6-N7-C8-C9 136°; C5-C13-N14-C15 116°; hydrogen bond O16-H···N12 2.19 Å | 0.00
2: C1-C2-N4-C5 -171°; C2-N4-C5-C6 168°; N4-C5-C6-N7 26°; C6-N7-C8-C9 131°; C5-C13-N14-C15 -99°; hydrogen bond O16-H···N12 2.03 Å | 1.76
3: C1-C2-N4-C5 174°; C2-N4-C5-C6 44°; N4-C5-C6-N7 75°; C6-N7-C8-C9 137°; C5-C13-N14-C15 108°; hydrogen bond N4-H···O16 1.97 Å; hydrogen bond N14-H···N7 2.23 Å | 3.85
4: C1-C2-N4-C5 -170°; C2-N4-C5-C6 167°; N4-C5-C6-N7 27°; C6-N7-C8-C9 144°; C5-C13-N14-C15 -86° | 4.74

### CC(=O)N[C@@]1(/C=N\c2cnon2)[C@@H](NCO)CCCN1C(C)=O

1: C1-C2-N4-C5 175°; C2-N4-C5-C6 -104°; N4-C5-C6-N7 -154°; C6-N7-C8-C9 112°; C5-C13-N14-C15 -138°; hydrogen bond N4-H···O23 2.07 Å; hydrogen bond N14-H···O3 2.04 Å | 0.00
2: C1-C2-N4-C5 -168°; C2-N4-C5-C6 -175°; N4-C5-C6-N7 -164°; C6-N7-C8-C9 104°; C5-C13-N14-C15 -63° | 2.12
3: C1-C2-N4-C5 -179°; C2-N4-C5-C6 76°; N4-C5-C6-N7 11°; C6-N7-C8-C9 -99°; C5-C13-N14-C15 -104°; hydrogen bond N4-H···N14 2.16 Å; hydrogen bond O16-H···N12 2.08 Å | 2.44
4: C1-C2-N4-C5 -172°; C2-N4-C5-C6 170°; N4-C5-C6-N7 38°; C6-N7-C8-C9 132°; C5-C13-N14-C15 -117°; hydrogen bond N4-H···N12 2.01 Å | 3.43
5: C1-C2-N4-C5 -178°; C2-N4-C5-C6 -145°; N4-C5-C6-N7 40°; C6-N7-C8-C9 124°; C5-C13-N14-C15 -155°; hydrogen bond N14-H···O3 2.12 Å | 5.54

### CC(=O)N[C@@]1(C=O)OCC[C@@]1(N)[N+](=O)[O-]

1: C1-C2-N4-C5 174°; C2-N4-C5-C6 62°; N4-C5-C6-O7 144°; C10-C11-N12-H25 58°; C10-C11-N13-O14 -146°; hydrogen bond N12-H···O3 2.08 Å | 0.00
2: C1-C2-N4-C5 -170°; C2-N4-C5-C6 65°; N4-C5-C6-O7 4°; C10-C11-N12-H25 59°; C10-C11-N13-O14 63°; hydrogen bond N12-H···O3 2.04 Å | 0.66
3: C1-C2-N4-C5 172°; C2-N4-C5-C6 53°; N4-C5-C6-O7 -158°; C10-C11-N12-H25 -55°; C10-C11-N13-O14 -157° | 0.77
4: C1-C2-N4-C5 176°; C2-N4-C5-C6 -160°; N4-C5-C6-O7 -12°; C10-C11-N12-H25 170°; C10-C11-N13-O14 -167°; hydrogen bond N4-H···O7 2.11 Å | 1.54
5: C1-C2-N4-C5 -170°; C2-N4-C5-C6 -46°; N4-C5-C6-O7 150°; C10-C11-N12-H25 175°; C10-C11-N13-O14 13°; hydrogen bond N4-H···O15 2.14 Å | 1.64

### CC(=O)N[C@@]1(CC(=O)Nc2nnn[nH]2)CC[C@@H]([Si](C)(C)C)C1

1: C1-C2-N4-C5 179°; C2-N4-C5-C6 56°; N4-C5-C6-C7 46°; C5-C6-C7-O8 82°; C6-C7-N9-C10 170°; hydrogen bond N9-H···O3 2.11 Å; hydrogen bond N14-H···O8 2.12 Å | 0.00
2: C1-C2-N4-C5 -179°; C2-N4-C5-C6 -55°; N4-C5-C6-C7 -46°; C5-C6-C7-O8 -82°; C6-C7-N9-C10 -171°; hydrogen bond N9-H···O3 2.08 Å; hydrogen bond N14-H···O8 2.12 Å | 0.58
3: C1-C2-N4-C5 179°; C2-N4-C5-C6 64°; N4-C5-C6-C7 -166°; C5-C6-C7-O8 -76°; C6-C7-N9-C10 -177°; hydrogen bond N14-H···O8 2.12 Å | 3.97
4: C1-C2-N4-C5 -175°; C2-N4-C5-C6 62°; N4-C5-C6-C7 61°; C5-C6-C7-O8 3°; C6-C7-N9-C10 -180°; hydrogen bond N14-H···O8 2.13 Å | 4.52
5: C1-C2-N4-C5 -171°; C2-N4-C5-C6 60°; N4-C5-C6-C7 61°; C5-C6-C7-O8 -8°; C6-C7-N9-C10 179°; hydrogen bond N14-H···O8 2.13 Å | 4.56